**Electron affinities of radicals (computed, gas phase, 298.15 K, from a machine-learned potential, ±0.03 eV)**

| radical | anion | electron affinity (eV) |
| --- | --- | --- |
| Cn1cc(C[NH])nn1 | Cn1cc(C[NH-])nn1 | 1.043 |
| Clc1sncc1[N]Cc1ccccn1 | Clc1sncc1[N-]Cc1ccccn1 | 2.122 |
| Cn1c(C(=O)OC(C)(C(=O)[CH]S)[Si](C)(C)C)nnc1C(F)(F)F | Cn1c(C(=O)OC(C)(C(=O)[CH-]S)[Si](C)(C)C)nnc1C(F)(F)F | 2.503 |
| Cn1c(C(=O)OC(C)(C(=O)C[S])[Si](C)(C)C)nnc1C(F)(F)F | Cn1c(C(=O)OC(C)(C(=O)C[S-])[Si](C)(C)C)nnc1C(F)(F)F | 3.098 |
| Clc1nnccc1OC1=Nc2ccccc2[N]1 | Clc1nnccc1Oc1nc2ccccc2[n-]1 | 3.716 |
| ClC1=NN=N[N]1 | Clc1nnn[n-]1 | 4.322 |